Molecules in contact, calculated (isolated molecules, best geometry found, against the relaxed molecules far apart, ±0.1 kcal/mol):

pair: binding energy (kcal/mol), closest contact
N[C@@H](O)CC=O with c1ccccc1: 2.2, H···C 2.75 Å
O=N[C@@H](S)C[SiH3] with C1CCOC1: 6.2, H···H 2.45 Å
N#CC/C=C/S with CNC(C)=O: 9.9, H···O 2.10 Å
[SH-] with COC=O: 11.4, S···H 2.52 Å

25
N[C@@H](O)CC=O and c1ccccc1, binding energy 2.2 kcal/mol
N 1.86 -0.59 0.48
C 0.98 -1.55 -0.13
O 1.70 -2.73 -0.44
C -0.20 -2.00 0.73
C -1.13 -2.87 -0.06
O -2.20 -2.49 -0.48
H 2.05 -0.83 1.45
H 1.46 0.34 0.45
H 0.59 -1.08 -1.04
H 2.53 -2.44 -0.82
H 0.21 -2.55 1.58
H -0.75 -1.12 1.08
H -0.78 -3.89 -0.27
C -1.46 1.09 -0.73
C -0.44 1.57 -1.53
C 0.50 2.46 -1.02
C 0.41 2.88 0.31
C -0.62 2.40 1.12
C -1.55 1.51 0.60
H -2.17 0.37 -1.12
H -0.36 1.25 -2.56
H 1.30 2.84 -1.65
H 1.13 3.57 0.71
H -0.69 2.72 2.14
H -2.35 1.13 1.23

23
N#CC/C=C/S and CNC(C)=O, binding energy 9.9 kcal/mol
N 0.66 -0.49 -2.70
C -0.08 0.33 -2.37
C -1.02 1.34 -1.87
C -0.99 1.39 -0.37
C -0.60 2.48 0.30
S -0.44 2.64 2.03
H -0.75 2.31 -2.30
H -2.01 1.09 -2.25
H -1.28 0.50 0.16
H -0.32 3.38 -0.23
H -0.50 1.32 2.31
C -0.79 -2.55 0.14
N 0.46 -1.82 0.18
C 0.75 -0.92 1.14
C 2.06 -0.20 1.00
O -0.00 -0.71 2.09
H -1.37 -2.26 -0.73
H -0.61 -3.62 0.11
H -1.34 -2.31 1.04
H 1.04 -1.82 -0.65
H 1.91 0.85 1.22
H 2.49 -0.31 0.00
H 2.76 -0.60 1.73